Electron affinities of radicals, calculated (isolated molecules, 298.15 K, from a machine-learned potential, ±2 kJ/mol)

radical                   anion                      electron affinity (kJ/mol)
CSC(C)(C)[CH]S(C)(=O)=O   CSC(C)(C)[CH-]S(C)(=O)=O   214
CSC(C)(C)C[S]             CSC(C)(C)C[S-]             217
CSCC(C)(C)C[O]            CSCC(C)(C)C[O-]            217
[CH2]S(=O)(=O)CC(C)(C)SC  [CH2-]S(=O)(=O)CC(C)(C)SC  228